## Enthalpies of homolysis (computed, isolated molecules, 298.15 K, machine-learned potential, ±0.5 kcal/mol)

### COC(=O)COCF

bond  radicals formed                        enthalpy of homolysis (kcal/mol)
C-F   [CH2]OCC(=O)OC + fluorine atom ([F])   117.0
C-H   COC(=O)CO[CH]F + hydrogen atom ([H])   100.5
C-O   methoxy radical (C[O]) + O=[C]COCF     100.1
C-H   [CH2]OC(=O)COCF + hydrogen atom ([H])  99.8
C-O   COC(=O)C[O] + [CH2]F                   95.7
C-H   COC(=O)[CH]OCF + hydrogen atom ([H])   91.3
C-C   CO[C]=O + [CH2]OCF                     89.7
C-O   methyl radical ([CH3]) + [O]C(=O)COCF  89.6
C-O   [CH2]C(=O)OC + [O]CF                   77.7

### NC(=O)C#CCC(N)=O

bond  radicals formed                            enthalpy of homolysis (kcal/mol)
C-C   [C]#CC(N)=O + [CH2]C(N)=O                  122.8
C-C   N[C]=O + [C]#CCC(N)=O                      119.3
N-H   [NH]C(=O)CC#CC(N)=O + hydrogen atom ([H])  115.5
N-H   [NH]C(=O)C#CCC(N)=O + hydrogen atom ([H])  113.7
C-N   NC(=O)C#CC[C]=O + amino radical ([NH2])    101.9
C-N   amino radical ([NH2]) + NC(=O)CC#C[C]=O    98.0
C-H   NC(=O)C#C[CH]C(N)=O + hydrogen atom ([H])  86.5
C-C   [CH2]C#CC(N)=O + N[C]=O                    76.6

### C=CCNC(=O)OCC(C)=O

bond  radicals formed                               enthalpy of homolysis (kcal/mol)
C-H   [CH]=CCNC(=O)OCC(C)=O + hydrogen atom ([H])   112.2
C-H   C=[C]CNC(=O)OCC(C)=O + hydrogen atom ([H])    108.9
N-H   C=CC[N]C(=O)OCC(C)=O + hydrogen atom ([H])    108.5
C-N   C=CC[NH] + CC(=O)CO[C]=O                      104.5
C-O   C=CCN[C]=O + CC(=O)C[O]                       99.5
C-H   [CH2]C(=O)COC(=O)NCC=C + hydrogen atom ([H])  96.8
C-C   vinyl radical ([CH]=C) + [CH2]NC(=O)OCC(C)=O  95.2
C-H   C=CCNC(=O)O[CH]C(C)=O + hydrogen atom ([H])   90.3
C-C   C=CCNC(=O)OC[C]=O + methyl radical ([CH3])    85.8
C-O   C=CCNC([O])=O + [CH2]C(C)=O                   83.0
C-C   [CH2]OC(=O)NCC=C + acetyl radical (C[C]=O)    82.5
C-N   allyl radical ([CH2]C=C) + CC(=O)COC([NH])=O  82.4
C-H   C=C[CH]NC(=O)OCC(C)=O + hydrogen atom ([H])   80.4

### C#Cc1ccc(Br)cc1

bond  radicals formed                          enthalpy of homolysis (kcal/mol)
C-C   [C]#C + Brc1cc[c]cc1                     140.1
C-H   [C]#Cc1ccc(Br)cc1 + hydrogen atom ([H])  131.0
C-H   C#Cc1c[c]c(Br)cc1 + hydrogen atom ([H])  114.2
C-H   C#Cc1[c]cc(Br)cc1 + hydrogen atom ([H])  114.1
C-Br  C#Cc1cc[c]cc1 + bromine atom ([Br])      82.1

### CC(=O)OCC=[N+]=[N-]

bond  radicals formed                                enthalpy of homolysis (kcal/mol)
C-O   acetyl radical (C[C]=O) + [N-]=[N+]=CC[O]      100.3
C-H   [CH2]C(=O)OCC=[N+]=[N-] + hydrogen atom ([H])  98.5
C-H   CC(=O)OC[C]=[N+]=[N-] + hydrogen atom ([H])    97.6
C-C   methyl radical ([CH3]) + [N-]=[N+]=CCO[C]=O    93.7
C-C   [CH2]OC(C)=O + [CH]=[N+]=[N-]                  87.0
C-H   CC(=O)O[CH]C=[N+]=[N-] + hydrogen atom ([H])   77.2
C-O   CC([O])=O + [CH2]C=[N+]=[N-]                   71.9

### COC1CC(SC)CCC1S

bond  radicals formed                              enthalpy of homolysis (kcal/mol)
C-H   COC1[CH]C(SC)CCC1S + hydrogen atom ([H])     100.0
C-H   COC1CC(SC)[CH]CC1S + hydrogen atom ([H])     99.7
C-H   COC1CC(SC)C[CH]C1S + hydrogen atom ([H])     99.5
C-H   [CH2]OC1CC(SC)CCC1S + hydrogen atom ([H])    96.1
C-H   CO[C]1CC(SC)CCC1S + hydrogen atom ([H])      94.5
C-H   [CH2]SC1CCC(S)C(OC)C1 + hydrogen atom ([H])  93.4
C-H   COC1CC(SC)CC[C]1S + hydrogen atom ([H])      93.2
C-H   COC1C[C](SC)CCC1S + hydrogen atom ([H])      92.6
S-H   COC1CC(SC)CCC1[S] + hydrogen atom ([H])      88.1
C-O   methoxy radical (C[O]) + CSC1C[CH]C(S)CC1    86.5
C-O   methyl radical ([CH3]) + CSC1CCC(S)C([O])C1  83.5
C-S   COC1[CH]CCC(SC)C1 + sulfanyl radical ([SH])  75.6
C-S   COC1CC([S])CCC1S + methyl radical ([CH3])    73.7
C-S   COC1C[CH]CCC1S + C[S]                        72.5

### CC(C)(C)CC(O)CC(N)=O

bond  radicals formed                                   enthalpy of homolysis (kcal/mol)
N-H   CC(C)(C)CC(O)CC([NH])=O + hydrogen atom ([H])     113.6
O-H   CC(C)(C)CC([O])CC(N)=O + hydrogen atom ([H])      107.3
C-H   [CH2]C(C)(C)CC(O)CC(N)=O + hydrogen atom ([H])    102.6
C-N   CC(C)(C)CC(O)C[C]=O + amino radical ([NH2])       100.5
C-H   CC(C)(C)[CH]C(O)CC(N)=O + hydrogen atom ([H])     99.6
C-O   CC(C)(C)C[CH]CC(N)=O + hydroxyl radical ([OH])    96.7
C-H   CC(C)(C)CC(O)[CH]C(N)=O + hydrogen atom ([H])     96.5
C-H   CC(C)(C)C[C](O)CC(N)=O + hydrogen atom ([H])      92.6
C-C   [CH2]C(O)CC(C)(C)C + N[C]=O                       91.2
C-C   tert-butyl radical (C[C](C)C) + [CH2]C(O)CC(N)=O  86.2
C-C   methyl radical ([CH3]) + C[C](C)CC(O)CC(N)=O      85.6
C-C   CC(C)(C)C[CH]O + [CH2]C(N)=O                      85.4
C-C   [CH2]C(C)(C)C + NC(=O)C[CH]O                      84.8

### CC(C)(C)C1CC(C(=O)O)CO1

bond  radicals formed                                    enthalpy of homolysis (kcal/mol)
C-O   CC(C)(C)C1CC([C]=O)CO1 + hydroxyl radical ([OH])   109.2
O-H   CC(C)(C)C1CC(C([O])=O)CO1 + hydrogen atom ([H])    109.1
C-H   [CH2]C(C)(C)C1CC(C(=O)O)CO1 + hydrogen atom ([H])  101.8
C-H   CC(C)(C)C1[CH]C(C(=O)O)CO1 + hydrogen atom ([H])   99.1
C-H   CC(C)(C)[C]1CC(C(=O)O)CO1 + hydrogen atom ([H])    93.6
C-H   CC(C)(C)C1CC(C(=O)O)[CH]O1 + hydrogen atom ([H])   93.5
C-C   CC(C)(C)C1C[CH]CO1 + O=[C]O                        90.6
C-H   CC(C)(C)C1C[C](C(=O)O)CO1 + hydrogen atom ([H])    90.5
C-C   methyl radical ([CH3]) + C[C](C)C1CC(C(=O)O)CO1    87.9
C-C   tert-butyl radical (C[C](C)C) + O=C(O)C1C[CH]OC1   83.9